Calculated enthalpies of isomers (isolated molecules, 298.15 K):

C12H14O2S (±1 kJ/mol)

| isomer | enthalpy above the lowest of these (kJ/mol) |
| --- | --- |
| CS[C@H]1C[C@H](Cc2ccccc2)C(=O)O1 | 0 |
| CS[C@H]1C[C@@H](Cc2ccccc2)C(=O)O1 | 2 |

C5H10N2O2 (±0.8 kJ/mol)

| isomer | enthalpy above the lowest of these (kJ/mol) |
| --- | --- |
| NCC/C=C\C[N+](=O)[O-] | 0 |
| NCC/C=C/C[N+](=O)[O-] | 1 |

C8H11N5O3 (±1.1 kJ/mol)

| isomer | enthalpy above the lowest of these (kJ/mol) |
| --- | --- |
| O=[N+]([O-])[C@H]1CNN([C@H](O)c2ccncn2)C1 | 0 |
| O=[N+]([O-])[C@H]1CNN([C@@H](O)c2ccncn2)C1 | 1 |

C7H15NO2 (±1.9 kJ/mol)

| isomer | enthalpy above the lowest of these (kJ/mol) |
| --- | --- |
| COCC(C)(C)NC(C)=O | 0 |
| COC(=O)CNCC(C)C | 17 |
| CO[C@H]1C[C@H](N)[C@H](OC)C1 | 113 |
| CN(C)/C=C/[C@H](O)CCO | 121 |
| C=C(C)COCOCCN | 153 |
| OCCC1(NO)CCCC1 | 163 |
| CC(C)(C)[C@H](CCO)N=O | 228 |
| CC(C)(C)CCC[N+](=O)[O-] | 236 |

C8H10FNS (±2 kJ/mol)

| isomer | enthalpy above the lowest of these (kJ/mol) |
| --- | --- |
| Nc1ccc([C@H](F)CS)cc1 | 0 |
| N[C@H](S)Cc1ccc(F)cc1 | 17 |
| N[C@H](CS)c1ccc(F)cc1 | 18 |
| Nc1ccc(CSCF)cc1 | 19 |
| C[C@H](CS)c1ccc(F)cn1 | 24 |
| CSc1cccc(NCF)c1 | 27 |
| CC(C)c1c(F)cncc1S | 37 |
| CSCNc1cccc(F)c1 | 42 |
| CN(/C=C/c1cccs1)CF | 99 |
| CN(/C=C/F)Cc1cccs1 | 154 |
| C=C[C@H](CF)S/C=C\CC#N | 179 |

C19H19NO (±4 kJ/mol)

| isomer | enthalpy above the lowest of these (kJ/mol) |
| --- | --- |
| c1ccc2c(c1)ccc1c(N[C@H]3CCCCO3)cccc12 | 0 |
| C[C@H](c1ccccc1)c1cccc2ccnc(CCO)c12 | 50 |
| CN(C)c1ccccc1OCc1cccc2ccccc12 | 105 |

C6H10O2S (±0.8 kJ/mol)

| isomer | enthalpy above the lowest of these (kJ/mol) |
| --- | --- |
| CS[C@H]1C[C@H](C)OC1=O | 0 |
| CS[C@H]1C[C@@H](C)OC1=O | 5 |

C14H23N3O6S (±4 kJ/mol)

| isomer | enthalpy above the lowest of these (kJ/mol) |
| --- | --- |
| CN[C@](C=O)(CO)[C@@H](O)[C@]1(C(C)=O)CSN[C@H]1C(=O)CNC(C)=O | 0 |
| CCO[C@]1(C)C[C@@]2(NC(C)=O)CC[C@H]([N+](=O)[O-])O[C@@H]2S[C@@H]1/C=N/O | 301 |
| C[C@H](N(O)[C@]12OCC[C@H]1CCC[C@@H]2COc1cnon1)S(C)(=O)=O | 343 |
| CCO[C@]1([N+](=O)[O-])CC[C@@H]2OCN[C@]2(/C(=N\O/C=C\SC)OC)C1 | 468 |